# Computed enthalpies of homolysis (gas phase, 298.15 K, some bonds left out, from a machine-learned potential, ±0.02 eV)

## C=CCNCC(=O)OC

bond: radicals formed; enthalpy of homolysis (eV)
C-C: [CH]=C (vinyl radical) + [CH2]NCC(=O)OC; 4.041
C-N: [CH2]C=C (allyl radical) + COC(=O)C[NH]; 2.966
C-N: C=CC[NH] + [CH2]C(=O)OC; 3.451
C-C: [CH2]NCC=C + CO[C]=O; 3.743
C-O: C=CCNC[C]=O + C[O] (methoxy radical); 4.311
C-H: [CH]=CCNCC(=O)OC + [H] (hydrogen atom); 4.815
C-H: C=[C]CNCC(=O)OC + [H] (hydrogen atom); 4.707
C-H: C=C[CH]NCC(=O)OC + [H] (hydrogen atom); 3.393
N-H: C=CC[N]CC(=O)OC + [H] (hydrogen atom); 4.253
C-H: C=CCN[CH]C(=O)OC + [H] (hydrogen atom); 3.474
C-H: [CH2]OC(=O)CNCC=C + [H] (hydrogen atom); 4.304

## C=CCNCC(C)(C)C

C-C: [CH]=C (vinyl radical) + [CH2]NCC(C)(C)C; 4.022
C-N: [CH2]C=C (allyl radical) + CC(C)(C)C[NH]; 2.909
C-N: C=CC[NH] + [CH2]C(C)(C)C; 3.630
C-C: [CH2]NCC=C + C[C](C)C (tert-butyl radical); 3.449
C-C: C=CCNC[C](C)C + [CH3] (methyl radical); 3.785
C-H: [CH]=CCNCC(C)(C)C + [H] (hydrogen atom); 4.829
C-H: C=[C]CNCC(C)(C)C + [H] (hydrogen atom); 4.695
C-H: C=C[CH]NCC(C)(C)C + [H] (hydrogen atom); 3.323
N-H: C=CC[N]CC(C)(C)C + [H] (hydrogen atom); 4.059
C-H: C=CCN[CH]C(C)(C)C + [H] (hydrogen atom); 4.009
C-H: [CH2]C(C)(C)CNCC=C + [H] (hydrogen atom); 4.415

## C=CCNCC(C)=O

C-C: [CH]=C (vinyl radical) + [CH2]NCC(C)=O; 4.023
C-N: [CH2]C=C (allyl radical) + CC(=O)C[NH]; 2.964
C-N: C=CC[NH] + [CH2]C(C)=O; 3.389
C-C: [CH2]NCC=C + C[C]=O (acetyl radical); 3.326
C-C: C=CCNC[C]=O + [CH3] (methyl radical); 3.649
C-H: [CH]=CCNCC(C)=O + [H] (hydrogen atom); 4.821
C-H: C=[C]CNCC(C)=O + [H] (hydrogen atom); 4.688
C-H: C=C[CH]NCC(C)=O + [H] (hydrogen atom); 3.372
N-H: C=CC[N]CC(C)=O + [H] (hydrogen atom); 4.172
C-H: C=CCN[CH]C(C)=O + [H] (hydrogen atom); 3.272
C-H: [CH2]C(=O)CNCC=C + [H] (hydrogen atom); 4.210